Calculated conformers (isolated molecules, atoms numbered as in the SMILES, hydrogens last, machine-learned potential, ±0.4 kJ/mol)

COc1cncc(S(=O)(=O)Nc2nccc(SC)c2NCF)c1:

conformer: shape | relative energy (kJ/mol)
- 1: C1-O2-C3-C4 -179°; C6-C7-S8-O9 -23°; C7-S8-N11-C12 38°; S8-N11-C12-N13 -103°; C15-C16-S17-C18 82°; hydrogen bond N20-H···O10 2.11 Å | 0.00
- 2: C1-O2-C3-C4 -179°; C6-C7-S8-O9 157°; C7-S8-N11-C12 81°; S8-N11-C12-N13 -33°; C15-C16-S17-C18 -13° | 0.49
- 3: C1-O2-C3-C4 178°; C6-C7-S8-O9 -156°; C7-S8-N11-C12 -62°; S8-N11-C12-N13 2°; C15-C16-S17-C18 -83° | 1.44
- 4: C1-O2-C3-C4 1°; C6-C7-S8-O9 -26°; C7-S8-N11-C12 74°; S8-N11-C12-N13 -17°; C15-C16-S17-C18 2° | 5.35
- 5: C1-O2-C3-C4 -1°; C6-C7-S8-O9 175°; C7-S8-N11-C12 -111°; S8-N11-C12-N13 -111°; C15-C16-S17-C18 -89° | 7.21

CP(C)C[P@](C)c1ccccc1/C=C(/c1cccnc1)[N+](=O)[O-]:

- 1: C1-P2-C4-P5 -77°; P2-C4-P5-C6 -86°; C4-P5-C7-C8 103°; C11-C12-C13-C14 -51°; C13-C14-C15-C16 152° | 0.00
- 2: C1-P2-C4-P5 -78°; P2-C4-P5-C6 -86°; C4-P5-C7-C8 103°; C11-C12-C13-C14 -51°; C13-C14-C15-C16 -23° | 1.30
- 3: C1-P2-C4-P5 -100°; P2-C4-P5-C6 43°; C4-P5-C7-C8 102°; C11-C12-C13-C14 -54°; C13-C14-C15-C16 -148° | 7.05
- 4: C1-P2-C4-P5 -79°; P2-C4-P5-C6 -174°; C4-P5-C7-C8 38°; C11-C12-C13-C14 58°; C13-C14-C15-C16 -32° | 16.11

CP(C)C[P@](C)c1ccccc1/C=C(\c1cccnc1)[N+](=O)[O-]:

- 1: C1-P2-C4-P5 -179°; P2-C4-P5-C6 -83°; C4-P5-C7-C8 108°; C11-C12-C13-C14 -42°; C13-C14-C15-C16 128° | 0.00
- 2: C1-P2-C4-P5 165°; P2-C4-P5-C6 61°; C4-P5-C7-C8 118°; C11-C12-C13-C14 -40°; C13-C14-C15-C16 128° | 6.95
- 3: C1-P2-C4-P5 92°; P2-C4-P5-C6 60°; C4-P5-C7-C8 96°; C11-C12-C13-C14 48°; C13-C14-C15-C16 50° | 7.77
- 4: C1-P2-C4-P5 173°; P2-C4-P5-C6 163°; C4-P5-C7-C8 -143°; C11-C12-C13-C14 42°; C13-C14-C15-C16 55° | 8.72
- 5: C1-P2-C4-P5 -77°; P2-C4-P5-C6 -79°; C4-P5-C7-C8 8°; C11-C12-C13-C14 -48°; C13-C14-C15-C16 129° | 11.18

C1CNCC[C@H](CCC[C@H]2CCCNC2)C1:

- 1: C5-C6-C7-C8 -73°; C6-C7-C8-C9 180°; C7-C8-C9-C10 -176°; C8-C9-C10-C11 174°; C9 on C10 equatorial | 0.00
- 2: C5-C6-C7-C8 52°; C6-C7-C8-C9 56°; C7-C8-C9-C10 86°; C8-C9-C10-C11 172°; C9 on C10 equatorial | 7.86
- 3: C5-C6-C7-C8 93°; C6-C7-C8-C9 -63°; C7-C8-C9-C10 -177°; C8-C9-C10-C11 -62°; C9 on C10 equatorial | 8.83
- 4: C5-C6-C7-C8 61°; C6-C7-C8-C9 176°; C7-C8-C9-C10 176°; C8-C9-C10-C11 62°; C9 on C10 equatorial | 11.47
- 5: C5-C6-C7-C8 -63°; C6-C7-C8-C9 -179°; C7-C8-C9-C10 173°; C8-C9-C10-C11 -68°; C9 on C10 equatorial | 13.53

C1CNCC[C@H](CCC[C@@H]2CCCNC2)C1:

- 1: C5-C6-C7-C8 -57°; C6-C7-C8-C9 -177°; C7-C8-C9-C10 -175°; C8-C9-C10-C11 -61°; C9 on C10 equatorial | 0.00
- 2: C5-C6-C7-C8 -179°; C6-C7-C8-C9 -62°; C7-C8-C9-C10 -178°; C8-C9-C10-C11 60°; C9 on C10 equatorial | 2.54
- 3: C5-C6-C7-C8 54°; C6-C7-C8-C9 173°; C7-C8-C9-C10 174°; C8-C9-C10-C11 -174°; C9 on C10 equatorial | 5.50
- 4: C5-C6-C7-C8 55°; C6-C7-C8-C9 168°; C7-C8-C9-C10 60°; C8-C9-C10-C11 -177°; C9 on C10 equatorial | 5.76
- 5: C5-C6-C7-C8 54°; C6-C7-C8-C9 57°; C7-C8-C9-C10 55°; C8-C9-C10-C11 -179°; C9 on C10 equatorial | 7.00

C=CC/N=C/[Si](C)(C)C:

- 1: C1-C2-C3-N4 -125°; C2-C3-N4-C5 122°; N4-C5-Si6-C7 -123° | 0.00
- 2: C1-C2-C3-N4 -4°; C2-C3-N4-C5 120°; N4-C5-Si6-C7 -120° | 0.50
- 3: C1-C2-C3-N4 5°; C2-C3-N4-C5 -116°; N4-C5-Si6-C7 -109° | 0.69
- 4: C1-C2-C3-N4 4°; C2-C3-N4-C5 -120°; N4-C5-Si6-C7 -167° | 1.20
- 5: C1-C2-C3-N4 -123°; C2-C3-N4-C5 -119°; N4-C5-Si6-C7 -44° | 3.73